Isomers, calculated (gas phase, 298.15 K):

C12H17F3N4O (±4 kJ/mol):

{"isomer": "CC(C)(C)CCc1[nH]c(OC(F)(F)F)c(NN)c1C#N", "enthalpy_above_the_lowest_of_these_kj_per_mol": 0}
{"isomer": "NN[C@H]1CC[C@@H](Oc2cccnn2)CC[C@H]1C(F)(F)F", "enthalpy_above_the_lowest_of_these_kj_per_mol": 79}
{"isomer": "FC(F)(F)[C@]1(Cc2nnon2)NCC[C@H]2CCCC[C@@H]21", "enthalpy_above_the_lowest_of_these_kj_per_mol": 79}

C6H11N3O (±1.9 kJ/mol):

{"isomer": "Cc1nnc(O)n1C(C)C", "enthalpy_above_the_lowest_of_these_kj_per_mol": 0}
{"isomer": "COc1ncc(N(C)C)[nH]1", "enthalpy_above_the_lowest_of_these_kj_per_mol": 70}
{"isomer": "CCNc1cnn(CO)c1", "enthalpy_above_the_lowest_of_these_kj_per_mol": 83}
{"isomer": "CCOCCc1cnn[nH]1", "enthalpy_above_the_lowest_of_these_kj_per_mol": 111}
{"isomer": "CCc1nonc1N(C)C", "enthalpy_above_the_lowest_of_these_kj_per_mol": 227}

C7H12N2O2 (±0.9 kJ/mol):

{"isomer": "N#C[C@]1(CO)C[C@@H](CCO)N1", "enthalpy_above_the_lowest_of_these_kj_per_mol": 0}
{"isomer": "N#C[C@]1(CO)C[C@H](CCO)N1", "enthalpy_above_the_lowest_of_these_kj_per_mol": 5}

C7H13NO2 (±1.9 kJ/mol):

{"isomer": "CC(=O)CCCNC(C)=O", "enthalpy_above_the_lowest_of_these_kj_per_mol": 0}
{"isomer": "C=C(C)[C@H](N)CCC(=O)O", "enthalpy_above_the_lowest_of_these_kj_per_mol": 50}
{"isomer": "CC(C)C(=O)C(=O)N(C)C", "enthalpy_above_the_lowest_of_these_kj_per_mol": 62}

C13H11F3 (±3 kJ/mol):

{"isomer": "CC#C/C(C)=C\\c1ccc(C(F)(F)F)cc1", "enthalpy_above_the_lowest_of_these_kj_per_mol": 0}
{"isomer": "C=C(C)C#CCc1ccc(C(F)(F)F)cc1", "enthalpy_above_the_lowest_of_these_kj_per_mol": 23}
{"isomer": "C=CCC#CCc1ccc(C(F)(F)F)cc1", "enthalpy_above_the_lowest_of_these_kj_per_mol": 45}

C10H22N4O4S (±3 kJ/mol):

{"isomer": "CN(C)[C@H]1CC[C@](NC(=O)CN)(S(N)(=O)=O)[C@@H](O)C1", "enthalpy_above_the_lowest_of_these_kj_per_mol": 0}
{"isomer": "CO[C@H]1C[C@@H](S(N)(=O)=O)CC[C@@](NN)(NC(C)=O)C1", "enthalpy_above_the_lowest_of_these_kj_per_mol": 78}

C9H8O4 (±1 kJ/mol):

{"isomer": "O=C[C@H](/C=C\\C(=O)O)c1ccco1", "enthalpy_above_the_lowest_of_these_kj_per_mol": 0}
{"isomer": "O=C[C@H](/C=C/C(=O)O)c1ccco1", "enthalpy_above_the_lowest_of_these_kj_per_mol": 2}

C15H28N2O4 (±1.3 kJ/mol):

{"isomer": "CCO[C@H]1C[C@@H]1O[C@H](C)CC(=O)[C@H]1NCNC[C@H]1CCO", "enthalpy_above_the_lowest_of_these_kj_per_mol": 0}
{"isomer": "CCO[C@H]1C[C@H]1O[C@@H](C)CC(=O)[C@H]1NCNC[C@H]1CCO", "enthalpy_above_the_lowest_of_these_kj_per_mol": 12}
{"isomer": "CCO[C@H]1C[C@H]1O[C@@H](C)CC(=O)[C@@H]1NCNC[C@@H]1CCO", "enthalpy_above_the_lowest_of_these_kj_per_mol": 22}
{"isomer": "CCO[C@H]1C[C@H]1O[C@H](C)CC(=O)[C@H]1NCNC[C@@H]1CCO", "enthalpy_above_the_lowest_of_these_kj_per_mol": 35}